# Calculated tautomeric equilibria (gas phase, 298.15 K, ±0.4 kcal/mol)

| tautomer A | tautomer B | ΔH (A to B) (kcal/mol) | ΔG (A to B) (kcal/mol) |
| --- | --- | --- | --- |
| CC(O)=NC(C)CCN(C)C | CC(=O)NC(C)CCN(C)C | -8.7 | -10.3 |
| C=C(O)NC(C)CCN(C)C | CC(=O)NC(C)CCN(C)C | -25.6 | -26.5 |
| O=CC1=NNC(=S)C1 | O=Cc1cc(S)n[nH]1 | -9.0 | -9.4 |
| O=Cc1cc(S)[nH]n1 | O=Cc1cc(S)n[nH]1 | -0.2 | -0.3 |
| O=CC1=NN=C(S)C1 | O=Cc1cc(S)n[nH]1 | -18.4 | -18.5 |
| O=Cc1cc(=S)[nH][nH]1 | O=Cc1cc(S)n[nH]1 | -14.0 | -14.6 |